Calculated effects of one substituent (gas phase, 298.15 K, ±2 kJ/mol)

Bond dissociation enthalpy

substituent	molecule	product	bond dissociation enthalpy (kJ/mol)
phenyl	NN1CCN(c2ccccc2)CC1	NN1C[CH]N(c2ccccc2)CC1 + [H]	373.6
vinyl	C=CN1CCN(N)CC1	C=CN1[CH]CN(N)CC1 + [H]	384.7
isopropyl	CC(C)N1CCN(N)CC1	CC(C)N1[CH]CN(N)CC1 + [H]	385.7
aminomethyl	NCN1CCN(N)CC1	NCN1[CH]CN(N)CC1 + [H]	386.3
tert-butyl	CC(C)(C)N1CCN(N)CC1	CC(C)(C)N1[CH]CN(N)CC1 + [H]	386.4
methylthio	CSN1CCN(N)CC1	CSN1[CH]CN(N)CC1 + [H]	386.7
H	NN1CCNCC1	NN1C[CH]NCC1 + [H]	387.8
ethyl	CCN1CCN(N)CC1	CCN1[CH]CN(N)CC1 + [H]	388.6
dimethylamino	CN(C)N1CCN(N)CC1	CN(C)N1[CH]CN(N)CC1 + [H]	388.9
hydroxymethyl	NN1CCN(CO)CC1	NN1C[CH]N(CO)CC1 + [H]	390.2
methyl	CN1CCN(N)CC1	CN1[CH]CN(N)CC1 + [H]	390.4
cyclopropyl	NN1CCN(C2CC2)CC1	NN1C[CH]N(C2CC2)CC1 + [H]	390.4
benzyl	NN1CCN(Cc2ccccc2)CC1	NN1C[CH]N(Cc2ccccc2)CC1 + [H]	391.0
amino	NN1CCN(N)CC1	NN1[CH]CN(N)CC1 + [H]	393.5
nitro	NN1CCN([N+](=O)[O-])CC1	NN1C[CH]N([N+](=O)[O-])CC1 + [H]	393.6
ethynyl	C#CN1CCN(N)CC1	C#CN1[CH]CN(N)CC1 + [H]	394.4
methoxycarbonyl	COC(=O)N1CCN(N)CC1	COC(=O)N1[CH]CN(N)CC1 + [H]	395.0
carbamoyl	NC(=O)N1CCN(N)CC1	NC(=O)N1[CH]CN(N)CC1 + [H]	396.1
acetyl	CC(=O)N1CCN(N)CC1	CC(=O)N1[CH]CN(N)CC1 + [H]	396.6
mercapto	NN1CCN(S)CC1	NN1C[CH]N(S)CC1 + [H]	397.2
formyl	NN1CCN(C=O)CC1	NN1C[CH]N(C=O)CC1 + [H]	397.3
acetamido	CC(=O)NN1CCN(N)CC1	CC(=O)NN1[CH]CN(N)CC1 + [H]	398.0
cyano	N#CN1CCN(N)CC1	N#CN1[CH]CN(N)CC1 + [H]	400.1
methylsulfonyl	CS(=O)(=O)N1CCN(N)CC1	CS(=O)(=O)N1[CH]CN(N)CC1 + [H]	400.3
hydroxy	NN1CCN(O)CC1	NN1C[CH]N(O)CC1 + [H]	402.2
methoxy	CON1CCN(N)CC1	CON1[CH]CN(N)CC1 + [H]	402.4
trifluoromethyl	NN1CCN(C(F)(F)F)CC1	NN1C[CH]N(C(F)(F)F)CC1 + [H]	403.8
carboxy	NN1CCN(C(=O)O)CC1	NN1C[CH]N(C(=O)O)CC1 + [H]	405.9
acetoxy	CC(=O)ON1CCN(N)CC1	CC(=O)ON1[CH]CN(N)CC1 + [H]	406.1

Deprotonation enthalpy

substituent	molecule	product	deprotonation enthalpy (kJ/mol)
methylsulfinyl	CS(=O)CSC(=O)C[Si](C)(C)C	CS(=O)CSC(=O)[CH-][Si](C)(C)C	1423.0
cyano	C[Si](C)(C)CC(=O)SCC#N	C[Si](C)(C)[CH-]C(=O)SCC#N	1429.6
chloro	C[Si](C)(C)CC(=O)SCCl	C[Si](C)(C)[CH-]C(=O)SCCl	1444.5
4-pyridyl	C[Si](C)(C)CC(=O)SCc1ccncc1	C[Si](C)(C)[CH-]C(=O)SCc1ccncc1	1449.3
4-methoxyphenyl	COc1ccc(CSC(=O)C[Si](C)(C)C)cc1	COc1ccc(CSC(=O)[CH-][Si](C)(C)C)cc1	1469.1
H	CSC(=O)C[Si](C)(C)C	CSC(=O)[CH-][Si](C)(C)C	1476.7

Hydrogenation of the C=O bond with [H][H]

substituent	molecule	product	reaction enthalpy (kJ/mol)
nitro	CC(C)c1cccc(C(=O)C[N+](=O)[O-])c1	CC(C)c1cccc(C(O)C[N+](=O)[O-])c1	-73.9
fluoro	CC(C)c1cccc(C(=O)CF)c1	CC(C)c1cccc(C(O)CF)c1	-73.4
chloro	CC(C)c1cccc(C(=O)CCl)c1	CC(C)c1cccc(C(O)CCl)c1	-71.0
methoxy	COCC(=O)c1cccc(C(C)C)c1	COCC(O)c1cccc(C(C)C)c1	-68.4
bromo	CC(C)c1cccc(C(=O)CBr)c1	CC(C)c1cccc(C(O)CBr)c1	-68.0
dimethylamino	CC(C)c1cccc(C(=O)CN(C)C)c1	CC(C)c1cccc(C(O)CN(C)C)c1	-66.0
carboxy	CC(C)c1cccc(C(=O)CC(=O)O)c1	CC(C)c1cccc(C(O)CC(=O)O)c1	-65.8
methoxycarbonyl	COC(=O)CC(=O)c1cccc(C(C)C)c1	COC(=O)CC(O)c1cccc(C(C)C)c1	-65.3
cyano	CC(C)c1cccc(C(=O)CC#N)c1	CC(C)c1cccc(C(O)CC#N)c1	-64.1
trifluoromethyl	CC(C)c1cccc(C(=O)CC(F)(F)F)c1	CC(C)c1cccc(C(O)CC(F)(F)F)c1	-63.2
mercapto	CC(C)c1cccc(C(=O)CS)c1	CC(C)c1cccc(C(O)CS)c1	-62.6
acetoxy	CC(=O)OCC(=O)c1cccc(C(C)C)c1	CC(=O)OCC(O)c1cccc(C(C)C)c1	-61.9
ethynyl	C#CCC(=O)c1cccc(C(C)C)c1	C#CCC(O)c1cccc(C(C)C)c1	-61.8
methylsulfonyl	CC(C)c1cccc(C(=O)CS(C)(=O)=O)c1	CC(C)c1cccc(C(O)CS(C)(=O)=O)c1	-61.6
phenyl	CC(C)c1cccc(C(=O)Cc2ccccc2)c1	CC(C)c1cccc(C(O)Cc2ccccc2)c1	-59.8
amino	CC(C)c1cccc(C(=O)CN)c1	CC(C)c1cccc(C(O)CN)c1	-59.6
acetamido	CC(=O)NCC(=O)c1cccc(C(C)C)c1	CC(=O)NCC(O)c1cccc(C(C)C)c1	-59.4
carbamoyl	CC(C)c1cccc(C(=O)CC(N)=O)c1	CC(C)c1cccc(C(O)CC(N)=O)c1	-58.3
methylthio	CSCC(=O)c1cccc(C(C)C)c1	CSCC(O)c1cccc(C(C)C)c1	-58.2
cyclopropyl	CC(C)c1cccc(C(=O)CC2CC2)c1	CC(C)c1cccc(C(O)CC2CC2)c1	-56.1
vinyl	C=CCC(=O)c1cccc(C(C)C)c1	C=CCC(O)c1cccc(C(C)C)c1	-55.4
aminomethyl	CC(C)c1cccc(C(=O)CCN)c1	CC(C)c1cccc(C(O)CCN)c1	-55.3
hydroxy	CC(C)c1cccc(C(=O)CO)c1	CC(C)c1cccc(C(O)CO)c1	-52.0
methyl	CCC(=O)c1cccc(C(C)C)c1	CCC(O)c1cccc(C(C)C)c1	-51.0
isopropyl	CC(C)CC(=O)c1cccc(C(C)C)c1	CC(C)CC(O)c1cccc(C(C)C)c1	-50.5
H	CC(=O)c1cccc(C(C)C)c1	CC(C)c1cccc(C(C)O)c1	-50.4
ethyl	CCCC(=O)c1cccc(C(C)C)c1	CCCC(O)c1cccc(C(C)C)c1	-49.1
tert-butyl	CC(C)c1cccc(C(=O)CC(C)(C)C)c1	CC(C)c1cccc(C(O)CC(C)(C)C)c1	-48.8
hydroxymethyl	CC(C)c1cccc(C(=O)CCO)c1	CC(C)c1cccc(C(O)CCO)c1	-45.8